# Reaction enthalpies from bond strengths, computed (isolated molecules, 298.15 K, bond dissociation enthalpies in kJ/mol, ±2 kJ/mol)

O=CCC(C=O)CCO + ClCl (chlorine) → OCCCl + O=CCC(Cl)C=O; broken C-C in O=CCC(C=O)CCO 338, Cl-Cl in ClCl (chlorine) 242; formed C-Cl in OCCCl 360, C-Cl in O=CCC(Cl)C=O 308; ΔH 580 - 668 = -88 kJ/mol

C=CP(=O)(OC)OC + O (water) → COP(=O)(O)OC + C=C (ethylene); broken P-C in C=CP(=O)(OC)OC 423, O-H in O (water) 496; formed P-O in COP(=O)(O)OC 518, C-H in C=C (ethylene) 462; ΔH 919 - 980 = -61 kJ/mol